Calculated bond dissociation enthalpy by substituent (isolated molecules, 298.15 K, from a machine-learned potential, ±2 kJ/mol):

substituent	molecule	product	bond dissociation enthalpy (kJ/mol)
formyl	CC#CCOC(=O)OCC=O	CC#CCOC([O])=O + [CH2]C=O	335.6
silyl	CC#CCOC(=O)OC[SiH3]	CC#CCOC([O])=O + [CH2][SiH3]	345.3
H	CC#CCOC(=O)OC	CC#CCOC([O])=O + [CH3]	368.0
methyl	CC#CCOC(=O)OCC	CC#CCOC([O])=O + [CH2]C	376.6
ethyl	CC#CCOC(=O)OCCC	CC#CCOC([O])=O + [CH2]CC	378.1

substituent	molecule	product	bond dissociation enthalpy (kJ/mol)
acetyl	CC#CCC(OC(C)=O)C(C)=O	CC#CC[CH]C(C)=O + CC([O])=O	341.0
chloro	CC#CCC(Cl)OC(C)=O	CC#CC[CH]Cl + CC([O])=O	368.1
H	CC#CCCOC(C)=O	[CH2]CC#CC + CC([O])=O	375.5
trifluoromethoxy	CC#CCC(OC(C)=O)OC(F)(F)F	CC#CC[CH]OC(F)(F)F + CC([O])=O	385.3
hydroxy	CC#CCC(O)OC(C)=O	CC#CC[CH]O + CC([O])=O	390.3

substituent	molecule	product	bond dissociation enthalpy (kJ/mol)
methylthio	CSc1ccccc1N(C)C	CSc1c[c]ccc1N(C)C + [H]	472.3
ethyl	CCc1ccccc1N(C)C	CCc1c[c]ccc1N(C)C + [H]	472.3
mercapto	CN(C)c1ccccc1S	CN(C)c1cc[c]cc1S + [H]	473.3
phenyl	CN(C)c1ccccc1-c1ccccc1	CN(C)c1cc[c]cc1-c1ccccc1 + [H]	474.0
H	CN(C)c1ccccc1	CN(C)c1cc[c]cc1 + [H]	475.8